# Conformers of CC(C)[C@@H]1[C@@H](N)c2ccccc2[C@@H]1/C=N\O (computed, isolated molecules, atoms numbered as in the SMILES, hydrogens last, ±0.4 kJ/mol)

conformer: shape, energy above the lowest (kJ/mol)
1: C1-C2-C4-C5 -176°; C4-C5-N6-H26 -60°; C12-C13-C14-N15 121°; C14-N15-O16-H34 -180°, 0.00
2: C1-C2-C4-C5 -56°; C4-C5-N6-H26 69°; C12-C13-C14-N15 118°; C14-N15-O16-H34 179°, 1.97
3: C1-C2-C4-C5 -71°; C4-C5-N6-H26 169°; C12-C13-C14-N15 170°; C14-N15-O16-H34 -178°, 5.48
4: C1-C2-C4-C5 -175°; C4-C5-N6-H26 167°; C12-C13-C14-N15 122°; C14-N15-O16-H34 -180°, 5.66
5: C1-C2-C4-C5 35°; C4-C5-N6-H26 -68°; C12-C13-C14-N15 142°; C14-N15-O16-H34 -177°, 9.73